Computed conformers (isolated molecules, atoms numbered as in the SMILES, hydrogens last, machine-learned potential, ±0.4 kJ/mol)

CC(C)CO/C=C/CC(=O)O:

conformer,shape,ΔE (kJ/mol)
1,C1-C2-C4-O5 62°; C2-C4-O5-C6 -178°; C4-O5-C6-C7 -1°; C6-C7-C8-C9 -124°; C7-C8-C9-O10 -13°,0.0
2,C1-C2-C4-O5 -61°; C2-C4-O5-C6 -179°; C4-O5-C6-C7 -1°; C6-C7-C8-C9 -126°; C7-C8-C9-O10 -10°,1.4
3,C1-C2-C4-O5 -62°; C2-C4-O5-C6 -178°; C4-O5-C6-C7 -1°; C6-C7-C8-C9 -114°; C7-C8-C9-O10 118°,3.0
4,C1-C2-C4-O5 -59°; C2-C4-O5-C6 -79°; C4-O5-C6-C7 -2°; C6-C7-C8-C9 -125°; C7-C8-C9-O10 -12°,3.6
5,C1-C2-C4-O5 -59°; C2-C4-O5-C6 -79°; C4-O5-C6-C7 -2°; C6-C7-C8-C9 -114°; C7-C8-C9-O10 122°,6.1

CC(C)CO/C=C\CC(=O)O:

conformer,shape,ΔE (kJ/mol)
1,C1-C2-C4-O5 -179°; C2-C4-O5-C6 -72°; C4-O5-C6-C7 156°; C6-C7-C8-C9 -133°; C7-C8-C9-O10 -1°,0.0
2,C1-C2-C4-O5 -176°; C2-C4-O5-C6 -177°; C4-O5-C6-C7 -169°; C6-C7-C8-C9 147°; C7-C8-C9-O10 8°,0.8
3,C1-C2-C4-O5 57°; C2-C4-O5-C6 76°; C4-O5-C6-C7 -164°; C6-C7-C8-C9 -137°; C7-C8-C9-O10 -8°,1.3
4,C1-C2-C4-O5 -62°; C2-C4-O5-C6 179°; C4-O5-C6-C7 172°; C6-C7-C8-C9 -149°; C7-C8-C9-O10 -8°,2.0

C[C@H](NCCl)C(=O)O:

conformer,shape,ΔE (kJ/mol)
1,C1-C2-N3-C4 149°; C2-N3-C4-Cl5 59°; C1-C2-C6-O7 88°; C2-C6-O8-H16 177°,0.0
2,C1-C2-N3-C4 157°; C2-N3-C4-Cl5 63°; C1-C2-C6-O7 -93°; C2-C6-O8-H16 -179°,4.3
3,C1-C2-N3-C4 153°; C2-N3-C4-Cl5 -65°; C1-C2-C6-O7 -76°; C2-C6-O8-H16 3°; hydrogen bond O8-H···N3 1.99 Å,4.4
4,C1-C2-N3-C4 45°; C2-N3-C4-Cl5 60°; C1-C2-C6-O7 -80°; C2-C6-O8-H16 4°; hydrogen bond O8-H···N3 2.00 Å,10.1
5,C1-C2-N3-C4 171°; C2-N3-C4-Cl5 -80°; C1-C2-C6-O7 105°; C2-C6-O8-H16 178°,12.8

CCO[C@H]1NCCC[C@@H]1/C(=N/OC(=O)Nc1cnnnc1)P(C)C:

conformer,shape,ΔE (kJ/mol)
1,C1-C2-O3-C4 174°; C2-O3-C4-N5 61°; C8-C9-C10-N11 -12°; C10-N11-O12-C13 -178°; N11-O12-C13-O14 179°; O3 on C4 axial; C10 on C9 axial,0.0
2,C1-C2-O3-C4 176°; C2-O3-C4-N5 63°; C8-C9-C10-N11 -29°; C10-N11-O12-C13 -170°; N11-O12-C13-O14 -177°; O3 on C4 axial; C10 on C9 axial,4.1
3,C1-C2-O3-C4 179°; C2-O3-C4-N5 63°; C8-C9-C10-N11 -102°; C10-N11-O12-C13 -165°; N11-O12-C13-O14 3°; O3 on C4 axial; C10 on C9 axial,5.4
4,C1-C2-O3-C4 63°; C2-O3-C4-N5 55°; C8-C9-C10-N11 -100°; C10-N11-O12-C13 166°; N11-O12-C13-O14 175°; O3 on C4 axial; C10 on C9 axial,7.4
5,C1-C2-O3-C4 64°; C2-O3-C4-N5 54°; C8-C9-C10-N11 -95°; C10-N11-O12-C13 178°; N11-O12-C13-O14 5°; O3 on C4 axial; C10 on C9 axial,8.9

CCO[C@H]1NCCC[C@@H]1/C(=N\OC(=O)Nc1cnnnc1)P(C)C:

conformer,shape,ΔE (kJ/mol)
1,C1-C2-O3-C4 -176°; C2-O3-C4-N5 157°; C8-C9-C10-N11 156°; C10-N11-O12-C13 -179°; N11-O12-C13-O14 -178°; O3 on C4 axial; C10 on C9 axial,0.0
2,C1-C2-O3-C4 168°; C2-O3-C4-N5 75°; C8-C9-C10-N11 -66°; C10-N11-O12-C13 -179°; N11-O12-C13-O14 179°; O3 on C4 equatorial; C10 on C9 equatorial,2.7
3,C1-C2-O3-C4 -176°; C2-O3-C4-N5 156°; C8-C9-C10-N11 156°; C10-N11-O12-C13 -175°; N11-O12-C13-O14 4°; O3 on C4 axial; C10 on C9 axial,15.1
4,C1-C2-O3-C4 -174°; C2-O3-C4-N5 -45°; C8-C9-C10-N11 -68°; C10-N11-O12-C13 -178°; N11-O12-C13-O14 -180°; O3 on C4 equatorial; C10 on C9 equatorial,16.2
5,C1-C2-O3-C4 87°; C2-O3-C4-N5 91°; C8-C9-C10-N11 -65°; C10-N11-O12-C13 171°; N11-O12-C13-O14 -6°; O3 on C4 equatorial; C10 on C9 equatorial,17.2

CCC/C=C/COP(=O)(OC)OC:

conformer,shape,ΔE (kJ/mol)
1,C1-C2-C3-C4 60°; C2-C3-C4-C5 102°; C4-C5-C6-O7 107°; C5-C6-O7-P8 -68°; C6-O7-P8-O9 -30°,0.0
2,C1-C2-C3-C4 63°; C2-C3-C4-C5 -123°; C4-C5-C6-O7 -6°; C5-C6-O7-P8 -96°; C6-O7-P8-O9 -31°,3.6
3,C1-C2-C3-C4 65°; C2-C3-C4-C5 -121°; C4-C5-C6-O7 -120°; C5-C6-O7-P8 -173°; C6-O7-P8-O9 44°,4.9
4,C1-C2-C3-C4 66°; C2-C3-C4-C5 -117°; C4-C5-C6-O7 123°; C5-C6-O7-P8 -174°; C6-O7-P8-O9 44°,5.0
5,C1-C2-C3-C4 -60°; C2-C3-C4-C5 -110°; C4-C5-C6-O7 -118°; C5-C6-O7-P8 100°; C6-O7-P8-O9 -177°,6.9